# Enthalpies of isomers of C12H28Si2, calculated (gas phase, 298.15 K, ±0.2 kcal/mol)

isomer	enthalpy above the lowest of these (kcal/mol)
C[Si](C)(C)[C@H]1CCC[C@H]([Si](C)(C)C)C1	2.3
C[Si](C)(C)[C@H]1CCC[C@@H]([Si](C)(C)C)C1	0.0